Calculated vibrations (isolated molecules, harmonic):

**CC(C)(C)CC(C)(C)c1c(F)nnnc1OC[N+](=O)[O-], C12H19FN4O3**

Vibrational wavenumbers, cm⁻¹: 29, 37, 40, 51, 54, 77, 103, 173, 186, 209, 223, 234, 242, 255, 272, 286, 293, 318, 338, 346, 350, 360, 375, 379, 403, 412, 424, 459, 513, 529, 541, 564, 591, 614, 639, 676, 679, 737, 760, 819, 839, 880, 899, 917, 941, 946, 952, 960, 962, 1005, 1011, 1038, 1058, 1062, 1071, 1103, 1117, 1146, 1181, 1193, 1228, 1247, 1259, 1286, 1291, 1317, 1340, 1364, 1376, 1380, 1401, 1403, 1405, 1407, 1431, 1433, 1442, 1476, 1482, 1487, 1493, 1494, 1497, 1501, 1512, 1516, 1519, 1528, 1534, 1553, 1602, 1643, 3018, 3023, 3027, 3033, 3043, 3053, 3077, 3099, 3099, 3102, 3107, 3111, 3112, 3117, 3120, 3128, 3167, 3191, 3206
Zero-point energy: 199.5 kcal/mol
Entropy at 298.15 K (vibrations below 60 cm^-1 counted as 60): 601.5 J/(mol K)
Rotational constants (GHz): 0.481, 0.265, 0.226

**CC(C)(C)CC(C)(C)c1cc(OCC(F)F)c2cnccc2c1, C19H25F2NO**

Vibrational wavenumbers, cm⁻¹: 19, 30, 40, 43, 58, 70, 107, 132, 155, 169, 181, 204, 222, 238, 251, 254, 254, 262, 272, 300, 317, 326, 332, 349, 374, 381, 402, 413, 415, 419, 456, 492, 510, 518, 524, 563, 565, 608, 624, 652, 655, 696, 760, 792, 795, 827, 832, 862, 883, 892, 902, 924, 944, 945, 952, 955, 957, 960, 976, 993, 1005, 1026, 1039, 1054, 1060, 1075, 1120, 1126, 1146, 1158, 1171, 1175, 1190, 1196, 1229, 1240, 1252, 1270, 1281, 1282, 1291, 1316, 1351, 1353, 1365, 1376, 1394, 1399, 1402, 1406, 1412, 1423, 1430, 1435, 1452, 1467, 1472, 1484, 1490, 1490, 1493, 1496, 1499, 1509, 1509, 1514, 1517, 1522, 1528, 1535, 1624, 1629, 1679, 2998, 3021, 3024, 3029, 3030, 3031, 3039, 3041, 3086, 3091, 3097, 3099, 3104, 3104, 3109, 3114, 3116, 3118, 3124, 3159, 3178, 3188, 3196, 3202, 3215
Zero-point energy: 255.7 kcal/mol
Entropy at 298.15 K (vibrations below 60 cm^-1 counted as 60): 649.6 J/(mol K)
Rotational constants (GHz): 0.274, 0.183, 0.132

**CC(C)(C)CC(C)(C)c1nc[nH]c1[C@@H](Nc1nnco1)[Si](C)(C)C, C17H31N5OSi**

Vibrational wavenumbers, cm⁻¹: 22, 32, 42, 47, 59, 74, 88, 96, 108, 130, 154, 159, 162, 181, 189, 191, 198, 214, 218, 219, 234, 243, 252, 256, 273, 274, 278, 301, 308, 328, 330, 351, 361, 375, 395, 410, 419, 454, 462, 514, 554, 565, 611, 639, 640, 656, 658, 684, 701, 706, 734, 745, 749, 764, 766, 781, 806, 814, 824, 835, 852, 868, 874, 882, 892, 938, 947, 952, 958, 959, 962, 965, 982, 1004, 1024, 1034, 1050, 1056, 1063, 1092, 1120, 1144, 1160, 1164, 1188, 1221, 1237, 1250, 1260, 1264, 1285, 1287, 1290, 1294, 1299, 1323, 1349, 1363, 1377, 1382, 1394, 1399, 1402, 1423, 1427, 1455, 1458, 1463, 1466, 1468, 1472, 1482, 1484, 1485, 1486, 1490, 1490, 1498, 1508, 1511, 1513, 1515, 1526, 1529, 1538, 1579, 1594, 1671, 2978, 3012, 3019, 3025, 3026, 3026, 3028, 3029, 3032, 3038, 3079, 3093, 3095, 3098, 3102, 3102, 3105, 3106, 3108, 3109, 3115, 3122, 3124, 3129, 3130, 3138, 3192, 3257, 3303, 3544, 3591
Zero-point energy: 295.7 kcal/mol
Entropy at 298.15 K (vibrations below 60 cm^-1 counted as 60): 734.9 J/(mol K)
Rotational constants (GHz): 0.310, 0.175, 0.143

**CC(C)(C)CC(C)(C)n1ncnn1, C9H18N4**

Vibrational wavenumbers, cm⁻¹: 52, 64, 83, 164, 201, 215, 239, 251, 264, 278, 291, 310, 319, 335, 352, 371, 397, 418, 442, 500, 558, 620, 717, 732, 762, 843, 894, 896, 938, 952, 952, 961, 964, 1008, 1023, 1033, 1042, 1055, 1066, 1157, 1165, 1179, 1215, 1241, 1251, 1253, 1293, 1312, 1319, 1347, 1378, 1391, 1402, 1406, 1409, 1431, 1436, 1472, 1485, 1486, 1489, 1496, 1496, 1497, 1504, 1512, 1519, 1527, 1528, 3022, 3026, 3030, 3035, 3045, 3059, 3077, 3096, 3100, 3103, 3108, 3119, 3127, 3135, 3138, 3139, 3165, 3292
Zero-point energy: 171.5 kcal/mol
Entropy at 298.15 K (vibrations below 60 cm^-1 counted as 60): 474.4 J/(mol K)
Rotational constants (GHz): 1.206, 0.631, 0.550

**CC(C)(C)CC(C)(C)n1nnc([C@@H](O)c2nnon2)n1, C11H19N7O2**

Vibrational wavenumbers, cm⁻¹: 10, 31, 46, 56, 68, 71, 134, 158, 174, 196, 223, 238, 251, 254, 263, 277, 295, 310, 312, 321, 328, 344, 363, 378, 400, 410, 419, 452, 482, 538, 581, 632, 665, 675, 708, 731, 761, 767, 817, 840, 854, 894, 937, 948, 950, 953, 962, 964, 1008, 1034, 1046, 1052, 1054, 1066, 1066, 1090, 1129, 1163, 1181, 1223, 1244, 1251, 1253, 1281, 1292, 1307, 1319, 1347, 1358, 1374, 1391, 1402, 1407, 1409, 1416, 1432, 1436, 1449, 1472, 1473, 1486, 1489, 1495, 1496, 1497, 1505, 1513, 1519, 1527, 1528, 1550, 1601, 3023, 3028, 3031, 3035, 3045, 3060, 3072, 3078, 3097, 3101, 3103, 3109, 3118, 3128, 3134, 3138, 3140, 3167, 3752
Zero-point energy: 200.8 kcal/mol
Entropy at 298.15 K (vibrations below 60 cm^-1 counted as 60): 600.3 J/(mol K)
Rotational constants (GHz): 0.516, 0.245, 0.196

**CC(C)(C)CC(C)(C)n1nnc(N)n1, C9H19N5**

Vibrational wavenumbers, cm⁻¹: 50, 58, 63, 150, 185, 194, 229, 247, 258, 263, 281, 290, 299, 317, 327, 331, 362, 367, 386, 417, 424, 458, 521, 557, 603, 631, 708, 758, 767, 790, 845, 894, 937, 951, 952, 961, 963, 1007, 1032, 1036, 1055, 1066, 1095, 1120, 1164, 1182, 1236, 1247, 1250, 1258, 1292, 1322, 1354, 1379, 1390, 1401, 1405, 1408, 1430, 1435, 1471, 1484, 1486, 1489, 1496, 1496, 1497, 1503, 1512, 1518, 1527, 1528, 1583, 1660, 3022, 3026, 3030, 3034, 3044, 3059, 3078, 3095, 3100, 3102, 3107, 3119, 3125, 3135, 3137, 3138, 3165, 3581, 3690
Zero-point energy: 182.1 kcal/mol
Entropy at 298.15 K (vibrations below 60 cm^-1 counted as 60): 501.0 J/(mol K)
Rotational constants (GHz): 1.036, 0.511, 0.439